# Electron affinities of radicals (calculated, gas phase, 298.15 K, ±0.02 eV)

radical	anion	electron affinity (eV)
[NH]C=CB(O)O	[NH-]C=CB(O)O	1.965
NC=CB([O])O	NC=CB([O-])O	3.014
[CH2]C(=O)OCOC(=N)Cc1ccc(C#N)cc1	[CH2-]C(=O)OCOC(=N)Cc1ccc(C#N)cc1	2.533
[CH2]S(=O)(=O)CPc1ccncc1	[CH2-]S(=O)(=O)CPc1ccncc1	2.618
CS(=O)(=O)[CH]Pc1ccncc1	CS(=O)(=O)[CH-]Pc1ccncc1	2.905
[NH]N1CCN(C2CC2)CC1	[NH-]N1CCN(C2CC2)CC1	0.219
[C]#CCOC(=O)CC	[C-]#CCOC(=O)CC	3.291
C#CCOC(=O)[CH]C	C#CCOC(=O)[CH-]C	1.677
[NH]c1ccc(-c2cc(Cl)[nH]n2)cc1	[NH-]c1ccc(-c2cc(Cl)[nH]n2)cc1	1.858
Nc1ccc(C2=N[N]C(Cl)=C2)cc1	Nc1ccc(-c2cc(Cl)[n-]n2)cc1	2.964